Enthalpies of homolysis of COC(=O)CCC(CC(C)C)OC(C)=O, computed (gas phase, 298.15 K, from a machine-learned potential, ±0.6 kcal/mol)

{"bond": "C-C", "radicals_formed": "[CH2]C(=O)OC + [CH2]C(CC(C)C)OC(C)=O", "enthalpy_of_homolysis_kcal_per_mol": 86.9}
{"bond": "C-O", "radicals_formed": "[CH3] (methyl radical) + CC(=O)OC(CCC([O])=O)CC(C)C", "enthalpy_of_homolysis_kcal_per_mol": 87.2}
{"bond": "C-C", "radicals_formed": "C[CH]CC(CCC(=O)OC)OC(C)=O + [CH3] (methyl radical)", "enthalpy_of_homolysis_kcal_per_mol": 87.5}
{"bond": "C-C", "radicals_formed": "[CH2]C(CCC(=O)OC)OC(C)=O + C[CH]C (isopropyl radical)", "enthalpy_of_homolysis_kcal_per_mol": 87.7}
{"bond": "C-C", "radicals_formed": "[CH2]CC(=O)OC + CC(=O)O[CH]CC(C)C", "enthalpy_of_homolysis_kcal_per_mol": 88.8}
{"bond": "C-C", "radicals_formed": "COC(=O)CC[CH]OC(C)=O + [CH2]C(C)C", "enthalpy_of_homolysis_kcal_per_mol": 89.2}
{"bond": "C-O", "radicals_formed": "COC(=O)CC[CH]CC(C)C + CC([O])=O", "enthalpy_of_homolysis_kcal_per_mol": 90.2}
{"bond": "C-C", "radicals_formed": "COC(=O)CCC(CC(C)C)O[C]=O + [CH3] (methyl radical)", "enthalpy_of_homolysis_kcal_per_mol": 93.2}
{"bond": "C-C", "radicals_formed": "CO[C]=O + [CH2]CC(CC(C)C)OC(C)=O", "enthalpy_of_homolysis_kcal_per_mol": 93.6}
{"bond": "C-H", "radicals_formed": "COC(=O)[CH]CC(CC(C)C)OC(C)=O + [H] (hydrogen atom)", "enthalpy_of_homolysis_kcal_per_mol": 94.7}
{"bond": "C-H", "radicals_formed": "COC(=O)CCC(C[C](C)C)OC(C)=O + [H] (hydrogen atom)", "enthalpy_of_homolysis_kcal_per_mol": 95.5}
{"bond": "C-H", "radicals_formed": "COC(=O)CC[C](CC(C)C)OC(C)=O + [H] (hydrogen atom)", "enthalpy_of_homolysis_kcal_per_mol": 97.6}
{"bond": "C-H", "radicals_formed": "[CH2]C(=O)OC(CCC(=O)OC)CC(C)C + [H] (hydrogen atom)", "enthalpy_of_homolysis_kcal_per_mol": 98.6}
{"bond": "C-H", "radicals_formed": "COC(=O)CCC([CH]C(C)C)OC(C)=O + [H] (hydrogen atom)", "enthalpy_of_homolysis_kcal_per_mol": 98.6}
{"bond": "C-O", "radicals_formed": "COC(=O)CCC([O])CC(C)C + C[C]=O (acetyl radical)", "enthalpy_of_homolysis_kcal_per_mol": 99.0}
{"bond": "C-H", "radicals_formed": "COC(=O)C[CH]C(CC(C)C)OC(C)=O + [H] (hydrogen atom)", "enthalpy_of_homolysis_kcal_per_mol": 99.7}
{"bond": "C-O", "radicals_formed": "C[O] (methoxy radical) + CC(=O)OC(CC[C]=O)CC(C)C", "enthalpy_of_homolysis_kcal_per_mol": 99.8}
{"bond": "C-H", "radicals_formed": "[CH2]OC(=O)CCC(CC(C)C)OC(C)=O + [H] (hydrogen atom)", "enthalpy_of_homolysis_kcal_per_mol": 99.9}
{"bond": "C-H", "radicals_formed": "[CH2]C(C)CC(CCC(=O)OC)OC(C)=O + [H] (hydrogen atom)", "enthalpy_of_homolysis_kcal_per_mol": 100.1}